**Bond strengths, calculated (isolated molecules, 298.15 K, some bonds left out, ±0.5 kcal/mol)**

**COCC(O)CN(C)C**

bond	radicals formed	bond dissociation enthalpy (kcal/mol)
O-H	COCC([O])CN(C)C + hydrogen atom ([H])	107.0
C-O	COC[CH]CN(C)C + hydroxyl radical ([OH])	97.9
C-H	CO[CH]C(O)CN(C)C + hydrogen atom ([H])	96.4
C-H	[CH2]OCC(O)CN(C)C + hydrogen atom ([H])	96.4
C-H	[CH2]N(C)CC(O)COC + hydrogen atom ([H])	93.3
C-H	COCC(O)[CH]N(C)C + hydrogen atom ([H])	92.8
C-H	COC[C](O)CN(C)C + hydrogen atom ([H])	92.3
C-O	methoxy radical (C[O]) + [CH2]C(O)CN(C)C	86.2
C-O	methyl radical ([CH3]) + CN(C)CC(O)C[O]	83.4
C-C	[CH2]OC + CN(C)C[CH]O	82.0
C-N	[CH2]C(O)COC + C[N]C	80.6
C-C	COC[CH]O + [CH2]N(C)C	79.0
C-N	C[N]CC(O)COC + methyl radical ([CH3])	78.2

**COCC(O)COC**

bond	radicals formed	bond dissociation enthalpy (kcal/mol)
O-H	COCC([O])COC + hydrogen atom ([H])	106.6
C-O	COC[CH]COC + hydroxyl radical ([OH])	98.2
C-H	[CH2]OCC(O)COC + hydrogen atom ([H])	96.5
C-H	CO[CH]C(O)COC + hydrogen atom ([H])	96.2
C-H	COC[C](O)COC + hydrogen atom ([H])	94.2
C-O	methoxy radical (C[O]) + [CH2]C(O)COC	86.0
C-O	methyl radical ([CH3]) + COCC(O)C[O]	83.4
C-C	[CH2]OC + COC[CH]O	83.3

**COCC(O)COOC**

bond	radicals formed	bond dissociation enthalpy (kcal/mol)
O-H	COCC([O])COOC + hydrogen atom ([H])	107.8
C-O	COC[CH]COOC + hydroxyl radical ([OH])	97.5
C-H	[CH2]OCC(O)COOC + hydrogen atom ([H])	96.5
C-H	CO[CH]C(O)COOC + hydrogen atom ([H])	96.1
C-H	COC[C](O)COOC + hydrogen atom ([H])	94.0
C-O	methoxy radical (C[O]) + [CH2]C(O)COOC	86.1
C-O	methyl radical ([CH3]) + COOCC(O)C[O]	83.8
C-C	[CH2]OC + COOC[CH]O	83.1
C-O	[CH2]C(O)COC + CO[O]	69.0
C-O	COCC(O)CO[O] + methyl radical ([CH3])	66.9
O-O	COCC(O)C[O] + methoxy radical (C[O])	38.0

**COCC(O)CSC**

bond	radicals formed	bond dissociation enthalpy (kcal/mol)
O-H	COCC([O])CSC + hydrogen atom ([H])	106.8
C-O	COC[CH]CSC + hydroxyl radical ([OH])	96.5
C-H	[CH2]OCC(O)CSC + hydrogen atom ([H])	96.5
C-H	CO[CH]C(O)CSC + hydrogen atom ([H])	96.3
C-H	[CH2]SCC(O)COC + hydrogen atom ([H])	94.0
C-H	COCC(O)[CH]SC + hydrogen atom ([H])	93.9
C-H	COC[C](O)CSC + hydrogen atom ([H])	93.8
C-O	methoxy radical (C[O]) + [CH2]C(O)CSC	86.4
C-O	methyl radical ([CH3]) + CSCC(O)C[O]	83.7
C-C	[CH2]OC + CSC[CH]O	82.2
C-C	COC[CH]O + [CH2]SC	79.4
C-S	[CH2]C(O)COC + C[S]	74.0
C-S	COCC(O)C[S] + methyl radical ([CH3])	73.5

**COOCC(C)O**

bond	radicals formed	bond dissociation enthalpy (kcal/mol)
O-H	COOCC(C)[O] + hydrogen atom ([H])	108.3
C-H	[CH2]C(O)COOC + hydrogen atom ([H])	102.7
C-O	C[CH]COOC + hydroxyl radical ([OH])	97.5
C-H	COOC[C](C)O + hydrogen atom ([H])	94.3
C-C	COOC[CH]O + methyl radical ([CH3])	87.2
C-O	CO[O] + [CH2]C(C)O	70.9
C-O	methyl radical ([CH3]) + CC(O)CO[O]	67.5
O-O	methoxy radical (C[O]) + CC(O)C[O]	38.6

**COOCC(O)CBr**

bond	radicals formed	bond dissociation enthalpy (kcal/mol)
O-H	COOCC([O])CBr + hydrogen atom ([H])	108.2
C-H	COOCC(O)[CH]Br + hydrogen atom ([H])	100.3
C-O	COOC[CH]CBr + hydroxyl radical ([OH])	93.9
C-H	COOC[C](O)CBr + hydrogen atom ([H])	91.3
C-C	COOC[CH]O + [CH2]Br	86.5
C-Br	[CH2]C(O)COOC + bromine atom ([Br])	71.6
C-O	CO[O] + [CH2]C(O)CBr	69.5
C-O	methyl radical ([CH3]) + [O]OCC(O)CBr	67.9
O-O	methoxy radical (C[O]) + [O]CC(O)CBr	39.0

**COOCC(O)CC#N**

bond	radicals formed	bond dissociation enthalpy (kcal/mol)
C-C	[CH2]C(O)COOC + [C]#N	121.6
O-H	COOCC([O])CC#N + hydrogen atom ([H])	108.1
C-O	COOC[CH]CC#N + hydroxyl radical ([OH])	97.9
C-H	COOC[C](O)CC#N + hydrogen atom ([H])	95.4
C-H	COOCC(O)[CH]C#N + hydrogen atom ([H])	94.6
C-C	COOC[CH]O + [CH2]C#N	80.1
C-O	CO[O] + [CH2]C(O)CC#N	70.7
C-O	methyl radical ([CH3]) + N#CCC(O)CO[O]	68.5
O-O	methoxy radical (C[O]) + N#CCC(O)C[O]	39.4

**COOCC(O)CO**

bond	radicals formed	bond dissociation enthalpy (kcal/mol)
O-H	COOCC([O])CO + hydrogen atom ([H])	108.1
O-H	COOCC(O)C[O] + hydrogen atom ([H])	107.2
C-O	COOC[CH]CO + hydroxyl radical ([OH])	97.8
C-O	[CH2]C(O)COOC + hydroxyl radical ([OH])	96.6
C-H	COOC[C](O)CO + hydrogen atom ([H])	95.5
C-H	COOCC(O)[CH]O + hydrogen atom ([H])	95.3
C-C	COOC[CH]O + [CH2]O	85.3
C-O	CO[O] + [CH2]C(O)CO	70.5
C-O	methyl radical ([CH3]) + [O]OCC(O)CO	68.3
O-O	methoxy radical (C[O]) + [O]CC(O)CO	38.2